## Computed proton affinities (gas phase, 298.15 K, machine-learned potential, ±0.5 kcal/mol)

### C=C(O)CNC(C)=O

| ion formed | atom | proton affinity (kcal/mol) |
| --- | --- | --- |
| C=C(O)CNC(C)=[OH+] | O | 215.4 |

### O=CC1CNC(F)C1

| ion formed | atom | proton affinity (kcal/mol) |
| --- | --- | --- |
| O=CC1C[NH2+]C(F)C1 | N | 214.3 |

### OCC(CO)c1cccs1

| ion formed | atom | proton affinity (kcal/mol) |
| --- | --- | --- |
| OCC(C[OH2+])c1cccs1 | O | 206.1 |

### C=CCC(=O)NCSC

| ion formed | atom | proton affinity (kcal/mol) |
| --- | --- | --- |
| C=CCC(=[OH+])NCSC | O | 214.5 |
| C=CCC(=O)NC[SH+]C | S | 203.7 |

### CCc1cccc(C(=O)OCC(C)=O)c1

| ion formed | atom | proton affinity (kcal/mol) |
| --- | --- | --- |
| CCc1cccc(C(=[OH+])OCC(C)=O)c1 | O | 206.7 |
| CCc1cccc(C(=O)[OH+]CC(C)=O)c1 | O | 193.9 |